Bonds broken and formed (computed, gas phase, 298.15 K, bond dissociation enthalpies in kJ/mol, machine-learned potential, ±3 kJ/mol)

C#CCNc1cccc(C(F)(F)F)c1 + F -> C#CCNc1cccc(F)c1 + FC(F)F; broken C-C in C#CCNc1cccc(C(F)(F)F)c1 463.8, F-H in F 570.3; formed C-F in C#CCNc1cccc(F)c1 530.3, C-H in FC(F)F 446.1; ΔH 1034.1 - 976.4 = 57.7 kJ/mol